## Calculated reaction thermochemistry (isolated molecules, 298.15 K, ±0.6 kcal/mol)

| reaction | heat of reaction (kcal/mol) | Gibbs energy of reaction (kcal/mol) |
| --- | --- | --- |
| SN1CCC(Cl)(Cl)C1 + Cl = SN1CCC(Cl)C1 + ClCl | 27.2 | 26.2 |
| SN1C=CCC1 + Cl = SN1CCC(Cl)C1 | -11.1 | -0.6 |
| CN=CCC(C)(C)Cl + Cl = CN=CCC(C)C + ClCl | 33.5 | 32.4 |
| CCC + CCC=NC = CN=CCC(C)C + C | -4.6 | -3.0 |
| CC(C)c1cnc(C(N)=O)cn1 = CC(C)c1cnc(C#N)cn1 + O | 24.4 | 13.0 |
| CC(C)c1ncc(C#N)nc1[N+](=O)[O-] + O = CC(C)c1cnc(C#N)cn1 + O[N+](=O)[O-] | 22.8 | 21.5 |
| CS(=O)(=O)C(Cl)C=N + Cl = CS(=O)(=O)CC=N + ClCl | 22.6 | 22.1 |
| CS(=O)(=O)CCN = CS(=O)(=O)CC=N + [H][H] | 23.5 | 14.5 |
| CN(C)CC=C1CC1 + O = CN(C)CC(O)C1CC1 | -22.3 | -10.2 |
| CC1CC1 + CN(C)CCO = CN(C)CC(O)C1CC1 + C | -7.2 | -4.9 |
| O=C(O)Nc1ccc(F)cc1Cl + Cl = O=C(O)Nc1ccc(F)cc1 + ClCl | 29.2 | 28.5 |
| O=C(O)Nc1ccc(F)cc1[N+](=O)[O-] + O = O=C(O)Nc1ccc(F)cc1 + O[N+](=O)[O-] | 28.4 | 26.5 |
| CSCCCS = CSC=CCS + [H][H] | 28.0 | 18.6 |
| CSCC(O)CS = CSC=CCS + O | 11.8 | 0.0 |
| CC(=O)N1CCC(O)C1 + Cl = CC(=O)N1CCC(Cl)C1 + O | -4.4 | -4.8 |
| CC(=O)N1CCC(Cl)(Cl)C1 + Cl = CC(=O)N1CCC(Cl)C1 + ClCl | 27.1 | 26.3 |